# Reaction enthalpies from bond strengths, calculated (isolated molecules, 298.15 K, bond dissociation enthalpies in kJ/mol, ±2 kJ/mol)

CC(=O)OCC=CS(C)(=O)=O + OO → CS(=O)(=O)C=CCOO + CC(=O)O: ΔH -15 kJ/mol
  broken: O-C in CC(=O)OCC=CS(C)(=O)=O 418, O-O in OO 210
  formed: O-O in CS(=O)(=O)C=CCOO 186, C-O in CC(=O)O 457